**Enthalpies of isomers of C6H12NO3P (calculated, isolated molecules, 298.15 K, ±0.009 eV)**

isomer: ΔH relative to the lowest isomer listed (eV)
COCC(=O)O/N=C\P(C)C: 0.006
COCC(=O)O/N=C/P(C)C: 0.000